## Bond dissociation enthalpies, calculated (isolated molecules, 298.15 K, some bonds left out, ±2 kJ/mol)

### C=CCOC(C=C)S(C)=O

{"bond": "C-C", "radicals_formed": "vinyl radical, [CH]=C + [CH2]OC(C=C)S(C)=O", "bond_dissociation_enthalpy_kj_per_mol": 413}
{"bond": "C-O", "radicals_formed": "C=CC[O] + C=C[CH]S(C)=O", "bond_dissociation_enthalpy_kj_per_mol": 304}
{"bond": "C-C", "radicals_formed": "C=CCO[CH]S(C)=O + vinyl radical, [CH]=C", "bond_dissociation_enthalpy_kj_per_mol": 414}
{"bond": "C-S", "radicals_formed": "C=C[CH]OCC=C + C[S]=O", "bond_dissociation_enthalpy_kj_per_mol": 152}
{"bond": "C-S", "radicals_formed": "C=CCOC(C=C)[S]=O + methyl radical, [CH3]", "bond_dissociation_enthalpy_kj_per_mol": 235}
{"bond": "C-H", "radicals_formed": "[CH]=CCOC(C=C)S(C)=O + hydrogen atom, [H]", "bond_dissociation_enthalpy_kj_per_mol": 467}
{"bond": "C-H", "radicals_formed": "C=[C]COC(C=C)S(C)=O + hydrogen atom, [H]", "bond_dissociation_enthalpy_kj_per_mol": 458}
{"bond": "C-H", "radicals_formed": "C=C[CH]OC(C=C)S(C)=O + hydrogen atom, [H]", "bond_dissociation_enthalpy_kj_per_mol": 342}
{"bond": "C-H", "radicals_formed": "C=CCO[C](C=C)S(C)=O + hydrogen atom, [H]", "bond_dissociation_enthalpy_kj_per_mol": 352}
{"bond": "C-H", "radicals_formed": "C=[C]C(OCC=C)S(C)=O + hydrogen atom, [H]", "bond_dissociation_enthalpy_kj_per_mol": 460}
{"bond": "C-H", "radicals_formed": "[CH]=CC(OCC=C)S(C)=O + hydrogen atom, [H]", "bond_dissociation_enthalpy_kj_per_mol": 469}
{"bond": "C-H", "radicals_formed": "[CH2]S(=O)C(C=C)OCC=C + hydrogen atom, [H]", "bond_dissociation_enthalpy_kj_per_mol": 425}

### C=CCOC(C=C)c1ccc(C(F)(F)F)cc1

{"bond": "C-C", "radicals_formed": "vinyl radical, [CH]=C + [CH2]OC(C=C)c1ccc(C(F)(F)F)cc1", "bond_dissociation_enthalpy_kj_per_mol": 410}
{"bond": "C-O", "radicals_formed": "allyl radical, [CH2]C=C + C=CC([O])c1ccc(C(F)(F)F)cc1", "bond_dissociation_enthalpy_kj_per_mol": 305}
{"bond": "C-O", "radicals_formed": "C=CC[O] + C=C[CH]c1ccc(C(F)(F)F)cc1", "bond_dissociation_enthalpy_kj_per_mol": 273}
{"bond": "C-C", "radicals_formed": "C=CCO[CH]c1ccc(C(F)(F)F)cc1 + vinyl radical, [CH]=C", "bond_dissociation_enthalpy_kj_per_mol": 355}
{"bond": "C-C", "radicals_formed": "C=C[CH]OCC=C + FC(F)(F)c1cc[c]cc1", "bond_dissociation_enthalpy_kj_per_mol": 357}
{"bond": "C-C", "radicals_formed": "C=CCOC(C=C)c1cc[c]cc1 + F[C](F)F", "bond_dissociation_enthalpy_kj_per_mol": 463}
{"bond": "C-F", "radicals_formed": "C=CCOC(C=C)c1ccc([C](F)F)cc1 + fluorine atom, [F]", "bond_dissociation_enthalpy_kj_per_mol": 500}
{"bond": "C-H", "radicals_formed": "[CH]=CCOC(C=C)c1ccc(C(F)(F)F)cc1 + hydrogen atom, [H]", "bond_dissociation_enthalpy_kj_per_mol": 466}
{"bond": "C-H", "radicals_formed": "C=[C]COC(C=C)c1ccc(C(F)(F)F)cc1 + hydrogen atom, [H]", "bond_dissociation_enthalpy_kj_per_mol": 457}
{"bond": "C-H", "radicals_formed": "C=C[CH]OC(C=C)c1ccc(C(F)(F)F)cc1 + hydrogen atom, [H]", "bond_dissociation_enthalpy_kj_per_mol": 341}
{"bond": "C-H", "radicals_formed": "C=CCO[C](C=C)c1ccc(C(F)(F)F)cc1 + hydrogen atom, [H]", "bond_dissociation_enthalpy_kj_per_mol": 323}
{"bond": "C-H", "radicals_formed": "C=[C]C(OCC=C)c1ccc(C(F)(F)F)cc1 + hydrogen atom, [H]", "bond_dissociation_enthalpy_kj_per_mol": 459}
{"bond": "C-H", "radicals_formed": "[CH]=CC(OCC=C)c1ccc(C(F)(F)F)cc1 + hydrogen atom, [H]", "bond_dissociation_enthalpy_kj_per_mol": 468}
{"bond": "C-H", "radicals_formed": "C=CCOC(C=C)c1[c]cc(C(F)(F)F)cc1 + hydrogen atom, [H]", "bond_dissociation_enthalpy_kj_per_mol": 476}
{"bond": "C-H", "radicals_formed": "C=CCOC(C=C)c1c[c]c(C(F)(F)F)cc1 + hydrogen atom, [H]", "bond_dissociation_enthalpy_kj_per_mol": 477}

### C=CCOC(C=C)c1ccc(C)cc1

{"bond": "C-C", "radicals_formed": "vinyl radical, [CH]=C + [CH2]OC(C=C)c1ccc(C)cc1", "bond_dissociation_enthalpy_kj_per_mol": 409}
{"bond": "C-O", "radicals_formed": "allyl radical, [CH2]C=C + C=CC([O])c1ccc(C)cc1", "bond_dissociation_enthalpy_kj_per_mol": 303}
{"bond": "C-O", "radicals_formed": "C=CC[O] + C=C[CH]c1ccc(C)cc1", "bond_dissociation_enthalpy_kj_per_mol": 273}
{"bond": "C-C", "radicals_formed": "C=CCO[CH]c1ccc(C)cc1 + vinyl radical, [CH]=C", "bond_dissociation_enthalpy_kj_per_mol": 358}
{"bond": "C-C", "radicals_formed": "C=C[CH]OCC=C + Cc1cc[c]cc1", "bond_dissociation_enthalpy_kj_per_mol": 356}
{"bond": "C-C", "radicals_formed": "C=CCOC(C=C)c1cc[c]cc1 + methyl radical, [CH3]", "bond_dissociation_enthalpy_kj_per_mol": 432}
{"bond": "C-H", "radicals_formed": "[CH]=CCOC(C=C)c1ccc(C)cc1 + hydrogen atom, [H]", "bond_dissociation_enthalpy_kj_per_mol": 466}
{"bond": "C-H", "radicals_formed": "C=[C]COC(C=C)c1ccc(C)cc1 + hydrogen atom, [H]", "bond_dissociation_enthalpy_kj_per_mol": 456}
{"bond": "C-H", "radicals_formed": "C=C[CH]OC(C=C)c1ccc(C)cc1 + hydrogen atom, [H]", "bond_dissociation_enthalpy_kj_per_mol": 339}
{"bond": "C-H", "radicals_formed": "C=CCO[C](C=C)c1ccc(C)cc1 + hydrogen atom, [H]", "bond_dissociation_enthalpy_kj_per_mol": 322}
{"bond": "C-H", "radicals_formed": "C=[C]C(OCC=C)c1ccc(C)cc1 + hydrogen atom, [H]", "bond_dissociation_enthalpy_kj_per_mol": 459}
{"bond": "C-H", "radicals_formed": "[CH]=CC(OCC=C)c1ccc(C)cc1 + hydrogen atom, [H]", "bond_dissociation_enthalpy_kj_per_mol": 467}
{"bond": "C-H", "radicals_formed": "C=CCOC(C=C)c1[c]cc(C)cc1 + hydrogen atom, [H]", "bond_dissociation_enthalpy_kj_per_mol": 471}
{"bond": "C-H", "radicals_formed": "C=CCOC(C=C)c1c[c]c(C)cc1 + hydrogen atom, [H]", "bond_dissociation_enthalpy_kj_per_mol": 471}
{"bond": "C-H", "radicals_formed": "[CH2]c1ccc(C(C=C)OCC=C)cc1 + hydrogen atom, [H]", "bond_dissociation_enthalpy_kj_per_mol": 374}

### C=CCOC(C=C)c1ccc(Cl)cc1

{"bond": "C-C", "radicals_formed": "vinyl radical, [CH]=C + [CH2]OC(C=C)c1ccc(Cl)cc1", "bond_dissociation_enthalpy_kj_per_mol": 410}
{"bond": "C-O", "radicals_formed": "allyl radical, [CH2]C=C + C=CC([O])c1ccc(Cl)cc1", "bond_dissociation_enthalpy_kj_per_mol": 304}
{"bond": "C-O", "radicals_formed": "C=CC[O] + C=C[CH]c1ccc(Cl)cc1", "bond_dissociation_enthalpy_kj_per_mol": 273}
{"bond": "C-C", "radicals_formed": "C=CCO[CH]c1ccc(Cl)cc1 + vinyl radical, [CH]=C", "bond_dissociation_enthalpy_kj_per_mol": 356}
{"bond": "C-C", "radicals_formed": "C=C[CH]OCC=C + Clc1cc[c]cc1", "bond_dissociation_enthalpy_kj_per_mol": 358}
{"bond": "C-Cl", "radicals_formed": "C=CCOC(C=C)c1cc[c]cc1 + chlorine atom, [Cl]", "bond_dissociation_enthalpy_kj_per_mol": 406}
{"bond": "C-H", "radicals_formed": "[CH]=CCOC(C=C)c1ccc(Cl)cc1 + hydrogen atom, [H]", "bond_dissociation_enthalpy_kj_per_mol": 466}
{"bond": "C-H", "radicals_formed": "C=[C]COC(C=C)c1ccc(Cl)cc1 + hydrogen atom, [H]", "bond_dissociation_enthalpy_kj_per_mol": 457}
{"bond": "C-H", "radicals_formed": "C=C[CH]OC(C=C)c1ccc(Cl)cc1 + hydrogen atom, [H]", "bond_dissociation_enthalpy_kj_per_mol": 340}
{"bond": "C-H", "radicals_formed": "C=CCO[C](C=C)c1ccc(Cl)cc1 + hydrogen atom, [H]", "bond_dissociation_enthalpy_kj_per_mol": 332}
{"bond": "C-H", "radicals_formed": "C=[C]C(OCC=C)c1ccc(Cl)cc1 + hydrogen atom, [H]", "bond_dissociation_enthalpy_kj_per_mol": 460}
{"bond": "C-H", "radicals_formed": "[CH]=CC(OCC=C)c1ccc(Cl)cc1 + hydrogen atom, [H]", "bond_dissociation_enthalpy_kj_per_mol": 467}
{"bond": "C-H", "radicals_formed": "C=CCOC(C=C)c1[c]cc(Cl)cc1 + hydrogen atom, [H]", "bond_dissociation_enthalpy_kj_per_mol": 473}
{"bond": "C-H", "radicals_formed": "C=CCOC(C=C)c1c[c]c(Cl)cc1 + hydrogen atom, [H]", "bond_dissociation_enthalpy_kj_per_mol": 479}